## Conformers of NC(=O)[C@@H]1CC[C@@H](CO)[C@H](Cc2ccccc2)C1 (computed, isolated molecules, atoms numbered as in the SMILES, hydrogens last, machine-learned potential, ±0.4 kJ/mol)

conformer: shape | relative energy (kJ/mol)
1: H19-N1-C2-O3 -4°; N1-C2-C4-C5 -107°; C6-C7-C8-O9 67°; C7-C8-O9-H29 86°; C7-C10-C11-C12 80°; C2 on C4 equatorial; C8 on C7 equatorial; C11 on C10 equatorial | 0.0
2: H19-N1-C2-O3 171°; N1-C2-C4-C5 -136°; C6-C7-C8-O9 72°; C7-C8-O9-H29 -69°; C7-C10-C11-C12 177°; C2 on C4 equatorial; C8 on C7 equatorial; C11 on C10 equatorial | 0.8
3: H19-N1-C2-O3 170°; N1-C2-C4-C5 -145°; C6-C7-C8-O9 71°; C7-C8-O9-H29 -70°; C7-C10-C11-C12 176°; C2 on C4 equatorial; C8 on C7 equatorial; C11 on C10 equatorial | 0.8
4: H19-N1-C2-O3 178°; N1-C2-C4-C5 -123°; C6-C7-C8-O9 67°; C7-C8-O9-H29 70°; C7-C10-C11-C12 177°; C2 on C4 equatorial; C8 on C7 equatorial; C11 on C10 equatorial | 3.2
5: H19-N1-C2-O3 174°; N1-C2-C4-C5 -123°; C6-C7-C8-O9 -55°; C7-C8-O9-H29 -173°; C7-C10-C11-C12 179°; C2 on C4 equatorial; C8 on C7 equatorial; C11 on C10 equatorial | 4.2